## Geometry (computed, isolated molecules, Å, at the energy minimum)

33
C12H17NO2S
H -0.151 -1.673 3.152
C 0.398 -1.240 2.316
H -0.839 -2.253 -1.956
C -0.255 -3.161 -1.843
S 1.394 -2.713 -1.396
C 0.435 0.599 0.605
H 0.963 -0.051 -1.259
C -0.363 4.232 -0.175
H -0.671 -3.820 -1.088
C -0.254 1.827 0.069
H -2.065 4.998 -1.236
H -3.036 2.757 -1.638
O 1.935 -1.924 -2.468
N 0.499 -0.430 -0.440
H 2.268 -1.414 0.262
C -0.289 0.026 1.821
H -0.485 -2.572 0.881
C 0.287 3.091 0.288
C 1.214 -1.610 0.003
O 2.085 -3.886 -0.944
H 1.398 -0.993 2.684
C -1.561 4.115 -0.869
H 0.070 5.206 -0.001
H 1.448 0.888 0.924
H -1.873 0.737 -0.814
C 0.516 -2.258 1.186
H 1.073 -3.141 1.497
H -0.321 0.784 2.604
H -0.159 -3.682 -2.793
C -1.457 1.718 -0.629
H -1.320 -0.194 1.533
H 1.225 3.184 0.821
C -2.106 2.854 -1.096

Structure: CS(=O)(=O)[C@@H]1CCC[C@H](c2ccccc2)N1

35
C11H13N5O5S
C -2.656 1.860 -0.169
H -4.391 0.813 0.313
H -1.470 4.291 0.705
C -2.311 4.369 0.016
C 3.785 -2.175 0.741
N 5.004 -1.665 0.511
H -3.197 -1.347 -0.343
S 1.510 -1.319 2.071
C -3.208 3.173 0.166
C -0.694 -1.561 -2.482
H 0.034 0.076 1.039
C 3.119 -1.213 1.469
C -1.499 0.035 -0.777
C -1.426 1.441 -0.648
C 0.439 -1.389 -0.393
H -0.764 -3.363 -1.848
O 1.334 -0.323 3.075
H 0.277 -1.736 -2.940
N -0.476 -0.822 -1.248
O -4.360 3.260 0.556
C -2.765 -0.363 -0.379
C 4.037 -0.152 1.625
H 5.760 -2.094 0.009
H -1.907 4.417 -0.995
O 1.203 -2.684 2.302
H -0.581 2.065 -0.885
O 1.113 -2.356 -0.700
N 5.189 -0.435 1.039
N -3.444 0.752 -0.024
H -2.877 5.269 0.232
H 3.460 -3.134 0.382
H 3.897 0.777 2.149
N 0.558 -0.760 0.832
O -1.383 -2.767 -2.281
H -1.311 -0.941 -3.123

Structure: CC(=O)c1cc(N(CO)C(=O)NS(=O)(=O)c2cn[nH]c2)c[nH]1

21
C10H9FS
H 0.322 -3.941 -1.199
C 1.114 0.029 1.098
C 0.745 2.458 0.655
F -1.795 -3.161 -2.445
C -0.195 3.277 0.188
H -1.236 3.152 0.455
C 0.480 1.313 1.595
H 0.054 4.101 -0.465
S 2.629 -0.346 1.580
C -0.807 -0.318 -0.468
C -1.099 -2.394 -1.597
H 1.626 -2.511 0.375
H 0.932 1.539 2.560
C 0.026 -2.924 -0.987
C 0.341 -0.811 0.164
H -2.408 -0.728 -1.860
H -1.130 0.697 -0.294
H 1.782 2.606 0.379
C 0.743 -2.126 -0.113
C -1.529 -1.102 -1.358
H -0.594 1.189 1.738

Structure: C=CCC(=S)c1ccc(F)cc1

22
C9H7N5O
C -2.156 2.113 0.644
C -1.087 1.239 0.835
H 0.009 -0.946 -2.667
H 0.781 -0.331 0.942
C 0.812 -1.486 -2.196
N -0.823 1.804 3.052
C 2.794 -2.797 -0.982
H 3.055 -3.721 -2.910
C -2.544 2.852 1.737
N -0.450 1.094 1.992
N 2.112 -1.929 -0.236
N 1.503 -2.357 -2.926
H -2.626 2.178 -0.326
H -2.085 3.201 3.823
H 3.599 -3.331 -0.495
C 2.494 -3.013 -2.318
H -3.359 3.559 1.694
N 0.450 -0.386 -0.014
C -0.609 0.404 -0.322
C 1.125 -1.278 -0.844
C -1.837 2.655 2.924
O -1.158 0.475 -1.407

Structure: O=C(Nc1cnccn1)c1cccnn1

35
C12H16N4O3
H -1.655 -3.524 0.237
C 0.996 0.268 -0.179
C -1.580 -2.516 -0.165
N -0.621 -2.940 2.515
H 0.870 -2.890 -1.238
H 0.778 -1.480 2.144
C -1.033 0.103 -1.061
C 0.994 4.387 -2.161
H 2.304 2.545 -0.243
H 1.649 3.914 -2.878
H -1.980 -0.343 -1.300
H 1.851 -2.428 0.161
H -1.074 2.102 -1.971
C 0.882 -2.808 -0.152
H -1.596 -2.589 -1.251
O -1.792 -3.109 2.821
H -0.804 0.410 1.896
N 1.635 2.511 -1.006
H 0.369 5.978 -3.338
O 0.275 -3.749 2.701
C -0.560 1.353 -1.397
C 0.289 5.490 -2.381
C -0.248 -1.651 1.828
C -0.263 -1.898 0.288
C 0.726 1.457 -0.838
N 3.119 -0.195 1.194
N -0.097 -0.576 -0.343
C -1.159 -0.537 2.297
H 0.759 -3.799 0.278
H -2.186 -0.697 1.983
H -2.450 -1.957 0.171
C 2.155 -0.022 0.569
H -0.350 5.915 -1.623
O 0.940 3.753 -0.944
H -1.141 -0.480 3.383

Structure: C=CONc1ccn(C(C)(C)[C@@H](C)[N+](=O)[O-])c1C#N

22
C8H13B
C 2.448 -1.107 2.084
H -3.057 2.202 -0.894
C 0.559 -0.034 -0.089
H -2.557 -0.700 -0.782
H -2.077 0.398 0.530
C -0.558 0.356 -1.033
C 3.084 -0.263 2.666
H 1.028 -2.655 2.049
C -2.358 1.497 -1.338
H -0.610 2.450 -0.432
C -0.855 1.848 -1.308
H 1.537 0.271 -0.496
H -0.449 -0.171 -1.984
H 3.652 0.467 3.186
B 0.719 -1.549 0.220
C -2.019 0.216 -0.545
H 2.321 -2.855 0.922
H -0.412 2.307 -2.191
C 1.664 -2.094 1.354
H 0.493 0.530 0.850
H -2.687 1.258 -2.348
H 0.134 -2.374 -0.420

Structure: C#CCBCC1CCC1